(K2O)3 clusters (from a machine-learned potential, ±0.5 kcal/mol), calculated

isomer,shape,neighbours per atom,relative energy (kcal/mol)
A,flattened,2.7,0
B,compact,2.9,3
C,long,2.2,4
D,long,2.4,6
E,long,2.4,13
F,long,2.7,13
G,long,2.9,14

Isomer A (Å):
9
K6O3
K       2.466      1.315     -0.508
K      -4.023     -1.550      1.031
K      -0.794      1.477      0.451
K       0.334     -1.231      0.225
K       2.015      0.798      3.829
O       0.486      0.585     -1.596
O      -2.209     -0.677      0.016
O       1.376      0.678      1.670
K      -1.607     -0.209     -2.384

Neighbours:
K: 2 with 2 O, 2 with 1 O, 2 with 3 O
O: 3 with 4 K

Isomer B (Å):
K 0.661 0.855 -0.160
O -1.030 -0.551 -1.401
O 2.119 -1.186 -0.427
K -2.415 -0.020 0.422
K -0.080 -2.265 0.182
K -0.855 0.084 4.241
K 2.367 -1.001 1.902
K 1.023 -1.172 -2.653
O -0.271 -0.341 2.071

Neighbours:
K: 3 with 2 O, 2 with 3 O, 1 with 1 O
O: 2 with 4 K, 1 with 5 K

Isomer C (Å):
atom,x,y,z
K,-3.978,-1.471,-5.606
K,-2.481,-0.435,-1.594
K,-0.224,2.964,-0.018
O,1.822,2.403,1.204
O,-0.439,0.938,-1.409
O,-2.676,-0.548,-4.031
K,3.168,3.317,2.747
K,-0.654,0.823,-3.864
K,1.615,0.380,-0.158

Neighbours:
K: 4 with 2 O, 2 with 1 O
O: 2 with 3 K, 1 with 4 K


(K2O)4 clusters (±0.05 eV)

| isomer | shape | neighbours per atom | relative energy (eV) |
| --- | --- | --- | --- |
| A | compact | 3.0 | 0.0 |
| B | long | 2.7 | 0.0 |
| C | compact | 2.7 | 0.1 |
| D | long | 2.8 | 0.2 |
| E | compact | 3.0 | 0.3 |

Isomer A (Å):
K 2.479 0.300 -1.440
K -3.426 -0.306 1.311
O -1.149 -1.435 1.103
K -0.629 0.923 2.242
K -0.344 -3.175 -0.372
K -0.504 3.332 0.151
K 1.426 -1.076 1.213
O 1.067 1.324 0.234
O 1.961 -2.208 -1.045
K -1.058 0.292 -0.831
K 3.497 -3.689 -1.842
O -2.343 1.809 0.704

Neighbours:
K: 4 with 2 O, 3 with 3 O, 1 with 1 O
O: 2 with 5 K, 2 with 4 K

Isomer B (Å):
12
K8O4
K       4.070     -4.612      0.567
O       2.796      1.139      0.696
K       0.367      1.214     -0.077
O      -0.391     -0.820      1.264
K       0.304     -2.766      0.034
K      -1.479      0.889      2.560
K      -1.688      4.910      1.320
K       2.040     -0.900      2.035
K       3.863     -0.573     -0.616
O       2.841     -2.738      0.254
K       2.085      3.080      1.930
O      -0.452      3.052      1.691

Neighbours:
K: 4 with 2 O, 2 with 1 O, 2 with 3 O
O: 4 with 4 K

Isomer C (Å):
12
K8O4
K       0.276      3.178     -4.014
K      -1.430     -0.402      1.583
O       0.671      0.862      1.463
K       0.135      2.827      0.179
K      -2.164      0.239     -2.168
K       4.289     -3.053     -1.192
K       0.870     -0.151     -0.990
K       2.438     -0.734      1.836
K       0.123     -3.307     -0.456
O      -1.415     -1.459     -0.632
O       2.422     -2.266     -0.188
O      -0.342      2.010     -2.178

Neighbours:
K: 5 with 2 O, 2 with 1 O, 1 with 4 O
O: 4 with 4 K


(LiAlH4)2 clusters (±0.05 eV)

isomer,shape,neighbours per atom,relative energy (eV)
A,long,2.0,0.0
B,long,2.3,0.2
C,long,2.0,0.2
D,compact,2.3,0.6
E,compact,2.0,0.8

Isomer A (Å):
Al -2.563 0.566 1.448
H -0.576 0.002 -2.212
H 1.138 -0.484 -0.220
H -1.283 0.978 0.454
H -3.456 -0.091 0.253
Li -2.057 -0.033 -1.027
H -1.024 -1.574 -0.417
H -3.199 1.729 2.290
H 0.899 -2.314 -2.250
Al 0.251 -1.154 -1.413
H -1.748 -0.601 2.243
Li -0.258 -0.567 1.064

Neighbours:
Al: 2 with 4 H
H: 4 with 1 Al and 1 Li, 4 with 1 Al
Li: 2 with 2 H

Isomer B (Å):
Li (-1.30, 0.85, -1.05); H (1.75, 3.85, -0.39); H (-1.56, -0.33, 0.38); H (1.98, 1.21, -1.14); H (-0.37, 2.34, -1.03); H (0.79, -1.45, 0.26); Al (1.13, 2.40, -0.39); Li (1.70, 0.04, 0.30); Al (-0.71, -1.51, -0.38); H (-0.61, -0.71, -1.81); H (1.02, 1.62, 1.05); H (-1.33, -2.96, -0.40)

Neighbours:
Al: 2 with 4 H
H: 6 with 1 Al and 1 Li, 2 with 1 Al
Li: 2 with 3 H

Isomer C (Å):
Al (-1.95, 1.62, 0.73); H (0.09, -1.33, -0.07); H (-1.99, -2.34, 0.68); H (-2.58, 0.43, 1.64); H (-2.09, 3.10, 1.24); Li (-0.85, 0.15, -1.15); H (-0.48, -3.83, -1.07); H (-2.32, 1.30, -0.82); H (-1.65, -1.45, -1.77); Al (-1.03, -2.43, -0.63); H (-0.42, 0.98, 0.67); Li (-1.17, -0.80, 1.44)

Neighbours:
Al: 2 with 4 H
H: 4 with 1 Al, 4 with 1 Al and 1 Li
Li: 2 with 2 H


(PbS)4 clusters (from a machine-learned potential, ±0.5 kcal/mol)

isomer  shape    neighbours per atom  relative energy (kcal/mol)
A       round    3.0                  0
B       long     2.8                  30
C       round    2.5                  30
D       long     2.5                  32
E       compact  2.5                  39
F       compact  2.5                  40
G       compact  2.5                  41
H       compact  2.8                  42

Isomer A (Å):
atom,x,y,z
Pb,-0.062,-0.050,-0.048
S,-0.047,-0.070,2.622
S,-0.058,2.620,-0.051
Pb,-0.026,2.600,2.619
S,2.608,-0.073,-0.085
Pb,2.623,-0.073,2.586
Pb,2.612,2.597,-0.062
S,2.644,2.597,2.609

Neighbours:
Pb: 4 with 3 S
S: 4 with 3 Pb

Isomer B (Å):
atom,x,y,z
S,0.157,1.189,1.520
Pb,0.686,-1.140,-3.175
Pb,-1.338,0.251,-0.347
S,-1.842,-1.823,-3.418
Pb,-1.562,-3.382,-1.534
S,0.462,-2.028,-0.595
S,0.396,1.255,-2.091
Pb,1.963,0.478,-0.040

Neighbours:
Pb: 3 with 3 S, 1 with 2 S
S: 2 with 2 Pb, 1 with 4 Pb, 1 with 3 Pb

Isomer C (Å):
atom,x,y,z
Pb,1.157,-0.223,2.751
S,-2.940,1.207,2.059
Pb,-1.869,2.503,4.133
S,-0.363,0.383,4.737
S,0.762,2.087,1.472
Pb,-1.098,0.497,0.407
S,-0.016,3.548,2.679
Pb,-1.989,-1.023,3.165

Neighbours:
Pb: 3 with 2 S, 1 with 3 S
S: 2 with 3 Pb, 1 with 2 Pb and 1 S, 1 with 1 Pb and 1 S


CaSO4 clusters (±0.5 kcal/mol)

| isomer | shape | neighbours per atom | relative energy (kcal/mol) |
| --- | --- | --- | --- |
| A | long | 2.3 | 0 |
| B | long | 2.0 | 4 |
| C | compact | 2.7 | 63 |
| D | long | 2.0 | 64 |
| E | compact | 2.7 | 68 |

Isomer A (Å):
O (-1.50, 1.89, -0.03); O (-0.51, 0.02, 1.00); S (-1.42, 0.38, -0.16); O (-0.50, 0.22, -1.34); Ca (0.70, 1.57, -0.04); O (-2.66, -0.31, -0.23)

Neighbours:
Ca: 1 with 3 O
O: 3 with 1 Ca and 1 S, 1 with 1 S
S: 1 with 4 O

Isomer B (Å):
O (-1.06, 0.68, -0.70); O (-1.46, 1.39, 1.59); O (-0.53, -0.75, 1.20); S (-1.55, 0.23, 0.56); O (-2.85, -0.35, 0.61); Ca (-0.06, 0.47, 2.79)

Neighbours:
Ca: 1 with 2 O
O: 2 with 1 S, 2 with 1 Ca and 1 S
S: 1 with 4 O

Isomer C (Å):
O (1.13, 1.45, 0.77); S (0.26, 2.09, 1.84); Ca (-0.63, 0.21, 0.19); O (0.05, 0.88, 2.90); O (-0.46, -0.32, 2.21); O (-1.09, 2.17, 1.14)

Neighbours:
Ca: 1 with 4 O
O: 2 with 1 Ca and 1 S, 1 with 1 Ca and 1 O and 1 S, 1 with 1 Ca and 1 O
S: 1 with 3 O


MgCO3 clusters by size (errors not measured)

| units | shape | neighbours per atom | binding energy per unit, from single units (kcal/mol) |
| --- | --- | --- | --- |
| 2 | compact | 2.8 | 68.2 |
| 3 | flattened | 2.8 | 91.3 |